Conformers (computed, gas phase, atoms numbered as in the SMILES, hydrogens last, ±0.4 kJ/mol)

**[N-]=[N+]=NC(=O)CC(=O)OCCc1ccccc1**

| conformer | shape | ΔE (kJ/mol) |
| --- | --- | --- |
| 1 | N2-N3-C4-O5 0°; N3-C4-C6-C7 -60°; C4-C6-C7-O8 134°; C6-C7-O9-C10 175°; C7-O9-C10-C11 -170° | 0.0 |
| 2 | N2-N3-C4-O5 0°; N3-C4-C6-C7 -62°; C4-C6-C7-O8 136°; C6-C7-O9-C10 177°; C7-O9-C10-C11 -169° | 0.1 |
| 3 | N2-N3-C4-O5 5°; N3-C4-C6-C7 80°; C4-C6-C7-O8 3°; C6-C7-O9-C10 -179°; C7-O9-C10-C11 -82° | 7.3 |
| 4 | N2-N3-C4-O5 -4°; N3-C4-C6-C7 -80°; C4-C6-C7-O8 -6°; C6-C7-O9-C10 178°; C7-O9-C10-C11 -81° | 7.4 |
| 5 | N2-N3-C4-O5 -1°; N3-C4-C6-C7 177°; C4-C6-C7-O8 99°; C6-C7-O9-C10 177°; C7-O9-C10-C11 83° | 8.2 |

**C=CC[C@@H]1CC[C@@H](c2ccc(C)cc2)CC1**

| conformer | shape | ΔE (kJ/mol) |
| --- | --- | --- |
| 1 | C1-C2-C3-C4 -119°; C2-C3-C4-C5 -173°; C6-C7-C8-C9 -118°; C3 on C4 equatorial; C8 on C7 equatorial | 0.0 |
| 2 | C1-C2-C3-C4 -114°; C2-C3-C4-C5 -63°; C6-C7-C8-C9 -119°; C3 on C4 equatorial; C8 on C7 equatorial | 2.0 |
| 3 | C1-C2-C3-C4 -115°; C2-C3-C4-C5 63°; C6-C7-C8-C9 -122°; C3 on C4 equatorial; C8 on C7 equatorial | 3.5 |
| 4 | C1-C2-C3-C4 -114°; C2-C3-C4-C5 -64°; C6-C7-C8-C9 -162°; C3 on C4 equatorial; C8 on C7 equatorial | 4.6 |
| 5 | C1-C2-C3-C4 -12°; C2-C3-C4-C5 -70°; C6-C7-C8-C9 -118°; C3 on C4 equatorial; C8 on C7 equatorial | 5.0 |

**OC/C=C/CCl**

| conformer | shape | ΔE (kJ/mol) |
| --- | --- | --- |
| 1 | H7-O1-C2-C3 57°; O1-C2-C3-C4 -121°; C3-C4-C5-Cl6 -119° | 0.0 |
| 2 | H7-O1-C2-C3 58°; O1-C2-C3-C4 -120°; C3-C4-C5-Cl6 119° | 0.9 |
| 3 | H7-O1-C2-C3 -176°; O1-C2-C3-C4 2°; C3-C4-C5-Cl6 -116° | 3.0 |
| 4 | H7-O1-C2-C3 54°; O1-C2-C3-C4 -121°; C3-C4-C5-Cl6 -3° | 3.7 |
| 5 | H7-O1-C2-C3 -170°; O1-C2-C3-C4 -124°; C3-C4-C5-Cl6 118° | 4.5 |

**OC/C=C\CCl**

| conformer | shape | ΔE (kJ/mol) |
| --- | --- | --- |
| 1 | H7-O1-C2-C3 59°; O1-C2-C3-C4 9°; C3-C4-C5-Cl6 -88° | 0.0 |
| 2 | H7-O1-C2-C3 58°; O1-C2-C3-C4 -119°; C3-C4-C5-Cl6 108° | 0.1 |
| 3 | H7-O1-C2-C3 56°; O1-C2-C3-C4 -118°; C3-C4-C5-Cl6 -112° | 1.6 |
| 4 | H7-O1-C2-C3 -53°; O1-C2-C3-C4 -61°; C3-C4-C5-Cl6 -123° | 3.2 |
| 5 | H7-O1-C2-C3 168°; O1-C2-C3-C4 120°; C3-C4-C5-Cl6 108° | 4.3 |

**O[C@H](c1nccs1)[C@H]1CN[C@H]2CCCC[C@@H]2C1**

| conformer | shape | ΔE (kJ/mol) |
| --- | --- | --- |
| 1 | H18-O1-C2-C3 -3°; O1-C2-C3-N4 -1°; O1-C2-C8-C9 -57°; C2 on C8 axial; C12 on C11 equatorial; C15 on C16 equatorial; N10 on C11 equatorial; C17 on C16 equatorial; hydrogen bond O1-H···N4 2.02 Å; hydrogen bond N10-H···O1 2.29 Å | 0.0 |
| 2 | H18-O1-C2-C3 46°; O1-C2-C3-N4 -55°; O1-C2-C8-C9 -179°; C2 on C8 axial; C12 on C11 equatorial; C15 on C16 equatorial; N10 on C11 equatorial; C17 on C16 equatorial | 4.2 |
| 3 | H18-O1-C2-C3 38°; O1-C2-C3-N4 -47°; O1-C2-C8-C9 54°; C2 on C8 axial; C12 on C11 equatorial; C15 on C16 equatorial; N10 on C11 equatorial; C17 on C16 equatorial | 5.9 |
| 4 | H18-O1-C2-C3 152°; O1-C2-C3-N4 175°; O1-C2-C8-C9 -57°; hydrogen bond O1-H···N10 1.87 Å | 6.8 |
| 5 | H18-O1-C2-C3 -57°; O1-C2-C3-N4 153°; O1-C2-C8-C9 71°; C2 on C8 axial; C12 on C11 equatorial; C15 on C16 equatorial; N10 on C11 equatorial; C17 on C16 equatorial | 7.6 |

**O[C@H](c1nccs1)[C@H]1CN[C@@H]2CCCC[C@@H]2C1**

| conformer | shape | ΔE (kJ/mol) |
| --- | --- | --- |
| 1 | H18-O1-C2-C3 41°; O1-C2-C3-N4 -48°; O1-C2-C8-C9 -180° | 0.0 |
| 2 | H18-O1-C2-C3 40°; O1-C2-C3-N4 -45°; O1-C2-C8-C9 -180° | 0.0 |
| 3 | H18-O1-C2-C3 -58°; O1-C2-C3-N4 136°; O1-C2-C8-C9 176° | 0.2 |
| 4 | H18-O1-C2-C3 -64°; O1-C2-C3-N4 159°; O1-C2-C8-C9 65° | 2.6 |
| 5 | H18-O1-C2-C3 -58°; O1-C2-C3-N4 131°; O1-C2-C8-C9 178° | 2.9 |